Bond strengths of C#CCC(C=C)OCC=C, calculated (isolated molecules, 298.15 K, ±0.5 kcal/mol)

bond: radicals formed | bond dissociation enthalpy (kcal/mol)
- C-H: [C]#CCC(C=C)OCC=C + [H] | 133.3
- C-C: [C]#C + [CH2]C(C=C)OCC=C | 126.3
- C-H: [CH]=CC(CC#C)OCC=C + [H] | 111.4
- C-H: [CH]=CCOC(C=C)CC#C + [H] | 111.3
- C-H: C#CCC([C]=C)OCC=C + [H] | 109.5
- C-H: C#CCC(C=C)OC[C]=C + [H] | 109.2
- C-C: C#CC[CH]OCC=C + [CH]=C | 97.8
- C-C: C#CCC(C=C)O[CH2] + [CH]=C | 97.4
- C-H: C#C[CH]C(C=C)OCC=C + [H] | 90.4
- C-H: C#CC[C](C=C)OCC=C + [H] | 84.7
- C-H: C#CCC(C=C)O[CH]C=C + [H] | 80.8
- C-O: C#CC[CH]C=C + C=CC[O] | 73.9
- C-O: C#CCC([O])C=C + [CH2]C=C | 72.4
- C-C: C#C[CH2] + C=C[CH]OCC=C | 61.2